Geometry (calculated, gas phase, Å, at the energy minimum):

27
C13H12OS
C -2.396 0.202 -1.370
C -1.405 0.684 2.304
H -1.249 -1.423 1.669
H -0.163 0.350 -5.180
O -1.389 0.328 -3.518
S 1.508 -2.164 1.622
C -2.448 0.362 -0.037
H -0.512 1.252 0.374
H -0.798 1.397 2.842
H 1.470 1.403 2.061
C -1.275 0.622 0.815
C 1.711 0.356 1.944
H -2.385 0.505 2.724
C -0.172 0.247 -4.111
C 0.139 -0.004 -1.921
C 0.764 -0.622 1.787
H 3.946 -2.147 1.733
C -1.193 0.179 -2.171
H 1.850 -0.067 -3.379
H 3.921 0.460 2.047
H 0.592 -0.186 -0.962
H -3.416 0.307 0.447
C 3.082 -1.506 1.768
C 3.040 -0.151 1.933
H -3.317 0.068 -1.922
C 0.798 0.043 -3.187
C -0.700 -0.492 1.688
SMILES: C(=C/[C@H]1C[C@@H]1c1cccs1)/c1ccco1

27
C13H12OS
H -2.230 -2.732 -0.596
H 3.125 -3.173 -1.162
C -1.714 -1.174 -2.059
S 0.364 -2.786 1.104
C -0.405 3.577 1.781
C 2.177 -2.998 -0.677
C -1.208 1.483 0.538
C 0.894 4.162 1.901
H -0.856 -0.852 -2.629
C -0.892 0.430 -0.229
C 1.727 3.370 1.184
H 1.170 5.048 2.444
C 0.994 -2.595 -1.358
C 1.979 -3.146 0.665
H 2.693 -3.443 1.413
H 0.936 -2.431 -2.423
C -0.080 -2.442 -0.525
O 1.044 2.334 0.627
H 2.781 3.399 0.980
C -0.261 2.469 0.999
H -2.886 -0.407 -0.344
H -1.326 3.925 2.215
H -2.231 1.641 0.857
C -1.873 -0.561 -0.688
C -1.457 -2.019 -0.850
H 0.139 0.287 -0.531
H -2.604 -1.368 -2.637
SMILES: C(=C\[C@H]1C[C@H]1c1cccs1)/c1ccco1

32
C14H17N
H -3.643 -1.991 -1.920
H 0.304 -0.800 0.455
H -1.759 -0.816 0.173
H 2.244 0.978 4.167
H -5.298 -0.458 -0.846
H 3.103 2.569 -0.349
N 2.887 2.551 3.011
H 1.800 -0.551 2.298
H 0.786 -0.976 -2.611
C -2.199 -0.777 -0.823
H 2.436 0.484 -1.339
H -2.981 1.288 -0.301
H 3.488 3.969 1.651
C -3.423 -1.728 -0.885
H -3.389 -2.636 -0.286
C 2.424 1.305 3.151
C 3.114 2.959 1.761
C 2.247 -1.466 -0.330
C -1.165 -0.884 -1.885
H 2.634 -1.975 -1.201
C 2.411 0.875 0.788
H -3.366 0.701 -1.931
C -4.308 -0.557 -0.408
C -3.203 0.404 -0.894
C 0.163 -0.906 -1.725
H -4.396 -0.543 0.677
C 0.895 -0.826 -0.450
H -1.550 -0.936 -2.899
C 2.174 0.443 2.093
H 2.520 -1.905 0.618
C 2.897 2.172 0.637
C 2.152 0.033 -0.398
SMILES: C(=C/[C@H]1C[C@@H]1c1ccncc1)/C1CCC1

35
C17H17N
C -2.920 -0.339 2.010
C 2.522 1.713 0.576
C -2.019 0.296 1.160
H 0.091 0.243 -4.036
C 0.667 -1.982 -1.757
C -3.638 -1.453 1.581
H 3.138 2.601 0.634
N 0.125 -1.432 -2.843
H 0.637 0.457 2.144
C 3.007 0.698 -0.454
H 0.658 2.762 0.145
C 0.248 1.267 1.536
C 1.604 -1.347 -0.948
H 2.536 -0.317 1.454
C -2.560 -1.316 -0.564
H -1.490 2.369 1.004
H -2.403 -1.691 -1.567
C -1.231 1.503 1.617
H 0.329 -2.981 -1.510
C -1.844 -0.207 -0.130
C -3.460 -1.943 0.293
H -1.514 1.737 2.645
C 3.173 0.435 1.013
H -1.133 0.268 -0.796
C 1.072 1.957 0.746
H -3.064 0.040 3.014
H 2.000 -1.859 -0.083
H 3.895 0.993 -0.998
H 4.166 0.488 1.432
H -4.016 -2.808 -0.041
C 1.462 0.519 -2.408
H 1.742 1.520 -2.707
H -4.333 -1.935 2.254
C 2.019 -0.059 -1.266
C 0.534 -0.196 -3.152
SMILES: C(=C\[C@H]1C[C@H]1c1ccncc1)/Cc1ccccc1

18
C7H10O
C 0.489 0.131 1.744
C 0.392 0.259 -2.113
H -0.472 1.145 3.487
H -1.412 -0.976 1.434
C 0.182 -0.672 -3.223
O -0.764 0.363 -2.963
C -0.642 0.824 2.470
H 0.754 -0.552 -4.134
C -0.711 -0.651 2.187
H 1.385 -0.007 2.334
H -1.272 1.469 1.878
H 1.109 1.060 -2.253
C 0.132 -0.139 -0.721
H -0.586 -1.332 3.014
H -0.585 -0.939 -0.578
H -0.167 -1.674 -3.007
C 0.728 0.447 0.320
H 1.440 1.243 0.125
SMILES: C(=C\[C@H]1CO1)/C1CC1